Conformers of C=C[C@H](CN)OC/C=C/C1CCC1, computed (isolated molecules, atoms numbered as in the SMILES, hydrogens last, ±0.4 kJ/mol):

conformer,shape,energy above the lowest (kJ/mol)
1,C1-C2-C3-C4 -120°; C2-C3-C4-N5 177°; C3-C4-N5-H20 61°; C2-C3-O6-C7 -70°; C3-O6-C7-C8 -65°,0.00
2,C1-C2-C3-C4 -115°; C2-C3-C4-N5 -179°; C3-C4-N5-H20 -65°; C2-C3-O6-C7 -70°; C3-O6-C7-C8 -179°,2.20
3,C1-C2-C3-C4 -117°; C2-C3-C4-N5 -179°; C3-C4-N5-H20 52°; C2-C3-O6-C7 -70°; C3-O6-C7-C8 -175°,2.23
4,C1-C2-C3-C4 108°; C2-C3-C4-N5 173°; C3-C4-N5-H20 179°; C2-C3-O6-C7 -82°; C3-O6-C7-C8 173°,3.64
5,C1-C2-C3-C4 -112°; C2-C3-C4-N5 180°; C3-C4-N5-H20 -64°; C2-C3-O6-C7 -96°; C3-O6-C7-C8 64°,6.05